## Computed enthalpies of isomers (isolated molecules, 298.15 K)

### C13H12BrN (±0.2 kcal/mol)

isomer: enthalpy above the lowest of these (kcal/mol)
- N#Cc1ccc([C@@H]2C=CCC[C@H]2Br)cc1: 0.0
- N#Cc1ccc([C@@H]2C=CCC[C@@H]2Br)cc1: 1.4

### C15H27N3O2Si (±0.9 kcal/mol)

- CCOC1(C(=O)Nc2cnc([Si](C)(C)C)[nH]2)CCCCC1: 0.0
- COC(=O)c1n[nH]cc1N(C)[C@H]1CC[C@H]([Si](C)(C)C)CC1: 33.2
- CO[C@]1([Si](C)(C)C)CC[C@H](O[C@@H]2CCc3[nH]nnc32)CC1: 64.3

### C9H13NO3S (±0.6 kcal/mol)

- CO[C@@](O)(CNC(C)=O)c1cccs1: 0.0
- CN(C)c1ccc(OS(C)(=O)=O)cc1: 20.1
- CSc1oc(OC(C)=O)cc1N(C)C: 30.0